A distorted molecule: calculated positions (Å) and forces (meV/Å, ±9); atoms in the order of the SMILES, hydrogens last

## C=C(CO/C=C\C1CCC1)c1ccccc1

Energy above the relaxed shape: 1927 meV

C1: at (2.440, -2.262, 1.527); force (-1405, -1265, 1722)
C2: at (1.840, -1.747, 0.487); force (-2308, -63, -666)
C3: at (2.655, -0.999, -0.508); force (-1998, -959, -2608)
O4: at (2.105, 0.264, -0.888); force (390, -914, -136)
C5: at (2.051, 1.126, 0.159); force (1407, -1436, -581)
C6: at (1.054, 1.936, 0.278); force (-1668, 2336, 2374)
C7: at (-0.195, 1.953, -0.450); force (-1374, -798, -2178)
C8: at (-0.762, 3.291, -1.002); force (1444, -328, -3566)
C9: at (-2.155, 2.798, -0.836); force (-2187, -925, 375)
C10: at (-1.616, 1.801, 0.208); force (722, -619, 1960)
C11: at (0.311, -1.953, 0.297); force (5915, 1320, 3178)
C12: at (-0.156, -1.877, -0.912); force (-3520, 118, -5709)
C13: at (-1.537, -1.881, -1.173); force (736, -1137, 4282)
C14: at (-2.379, -2.064, 0.025); force (-1265, 727, -8265)
C15: at (-1.854, -2.125, 1.192); force (1791, 375, 5087)
C16: at (-0.479, -1.972, 1.372); force (-1257, -136, 3279)
H17: at (1.933, -2.838, 2.306); force (-85, 117, -491)
H18: at (3.445, -2.165, 1.691); force (2441, 463, 252)
H19: at (2.720, -1.585, -1.472); force (-159, 617, 873)
H20: at (3.627, -0.935, -0.159); force (2022, 533, 808)
H21: at (2.885, 1.051, 0.831); force (308, 284, 296)
H22: at (1.080, 2.641, 1.119); force (257, -212, -185)
H23: at (-0.140, 1.191, -1.253); force (-82, 479, 177)
H24: at (-0.410, 4.075, -0.399); force (-107, 1224, 1036)
H25: at (-0.523, 3.574, -2.089); force (76, -402, 1493)
H26: at (-2.595, 2.264, -1.742); force (926, 630, 1035)
H27: at (-2.946, 3.469, -0.479); force (309, 27, -103)
H28: at (-2.023, 0.769, 0.322); force (227, 758, -282)
H29: at (-1.529, 2.236, 1.262); force (-459, -272, -1329)
H30: at (0.485, -1.796, -1.761); force (476, 38, -318)
H31: at (-1.924, -1.984, -2.133); force (-670, 281, -1444)
H32: at (-3.419, -2.064, -0.253); force (-441, -231, 727)
H33: at (-2.449, -2.143, 2.081); force (-414, -162, 314)
H34: at (-0.133, -1.797, 2.428); force (-46, -469, -1406)